Computed vibrations (isolated molecules, harmonic):

CC(=O)Nc1ccc(OC[C@@H]2CO[C@H]3OCN[C@@]23N)cn1, C13H18N4O4

Harmonic vibrations (cm^-1): 5, 23, 28, 46, 64, 67, 77, 116, 147, 168, 177, 213, 267, 301, 312, 329, 338, 358, 401, 430, 435, 457, 471, 481, 515, 540, 570, 589, 600, 624, 645, 651, 669, 678, 707, 775, 790, 822, 848, 874, 883, 890, 936, 944, 950, 975, 988, 1011, 1014, 1023, 1028, 1037, 1046, 1059, 1072, 1094, 1102, 1119, 1139, 1145, 1153, 1182, 1228, 1239, 1249, 1255, 1267, 1294, 1298, 1304, 1310, 1318, 1332, 1350, 1366, 1375, 1402, 1406, 1409, 1419, 1430, 1472, 1479, 1492, 1499, 1512, 1524, 1534, 1557, 1629, 1648, 1656, 1757, 3002, 3030, 3056, 3058, 3067, 3074, 3119, 3125, 3138, 3157, 3158, 3173, 3197, 3254, 3494, 3494, 3588, 3630
Zero-point energy: 844.7 kJ/mol
Entropy at 298.15 K (vibrations below 60 cm^-1 counted as 60): 592.7 J/(mol K)
Rotational constants (GHz): 0.664, 0.140, 0.127

CC(=O)Nc1ccc(P(C)C)cn1, C9H13N2OP

Harmonic vibrations (cm^-1): 15, 34, 43, 72, 109, 111, 189, 195, 205, 217, 240, 284, 332, 358, 390, 423, 443, 532, 582, 594, 646, 654, 692, 724, 730, 774, 826, 866, 866, 888, 916, 968, 970, 986, 1006, 1021, 1036, 1059, 1140, 1155, 1239, 1271, 1306, 1317, 1327, 1337, 1391, 1406, 1465, 1468, 1476, 1477, 1479, 1493, 1499, 1551, 1615, 1633, 1762, 3028, 3030, 3057, 3115, 3115, 3130, 3131, 3135, 3164, 3171, 3175, 3256, 3622
Zero-point energy: 549.9 kJ/mol
Entropy at 298.15 K (vibrations below 60 cm^-1 counted as 60): 501.0 J/(mol K)
Rotational constants (GHz): 2.142, 0.291, 0.275

CC(=O)Nc1ccc(S(N)(=O)=O)cc1, C8H10N2O3S

Harmonic vibrations (cm^-1): 24, 33, 46, 58, 110, 118, 200, 218, 247, 278, 345, 368, 404, 413, 422, 473, 496, 531, 545, 560, 588, 616, 638, 655, 731, 738, 835, 850, 868, 876, 970, 974, 1002, 1017, 1033, 1058, 1088, 1124, 1137, 1198, 1212, 1255, 1271, 1329, 1341, 1405, 1425, 1429, 1478, 1498, 1534, 1559, 1593, 1636, 1649, 1772, 3054, 3128, 3170, 3173, 3204, 3212, 3261, 3536, 3636, 3655
Zero-point energy: 480.3 kJ/mol
Entropy at 298.15 K (vibrations below 60 cm^-1 counted as 60): 492.9 J/(mol K)
Rotational constants (GHz): 2.051, 0.259, 0.242